## Geometry, computed (isolated molecules, Å, at the energy minimum)

23
C13H9N
C 1.518 0.786 1.487
H 0.860 -2.331 0.340
N -2.245 1.369 -0.551
H 3.849 -1.052 3.124
C -3.489 1.124 -2.555
C 0.892 -0.223 0.751
C -0.234 0.089 -0.150
C 3.025 -0.821 2.463
C 2.577 0.489 2.336
H 0.339 -1.268 -1.719
H 2.748 -2.855 1.833
C -1.205 1.031 0.205
C -0.389 -0.542 -1.384
C -1.466 -0.210 -2.187
H 3.055 1.282 2.893
C 1.350 -1.536 0.886
C -4.417 1.409 -3.271
H 1.189 1.810 1.376
C -2.370 0.754 -1.737
H -1.143 1.527 1.166
H -1.614 -0.673 -3.152
H -5.239 1.675 -3.888
C 2.409 -1.833 1.735
SMILES: C#Cc1ccc(-c2ccccc2)cn1